## Calculated conformers (gas phase, atoms numbered as in the SMILES, hydrogens last, from a machine-learned potential, ±0.1 kcal/mol)

### C=C[C@@H]1C[C@@H]1[S@@](C)=O

| conformer | shape | ΔE (kcal/mol) |
| --- | --- | --- |
| 1 | C1-C2-C3-C4 -149°; C4-C5-S6-C7 -140° | 0.00 |
| 2 | C1-C2-C3-C4 -145°; C4-C5-S6-C7 89° | 1.38 |
| 3 | C1-C2-C3-C4 -26°; C4-C5-S6-C7 95° | 1.74 |
| 4 | C1-C2-C3-C4 116°; C4-C5-S6-C7 90° | 2.35 |

### C=C[C@@H]1C[C@@H]1[S@](C)=O

| conformer | shape | ΔE (kcal/mol) |
| --- | --- | --- |
| 1 | C1-C2-C3-C4 -153°; C4-C5-S6-C7 -154° | 0.00 |
| 2 | C1-C2-C3-C4 -22°; C4-C5-S6-C7 -158° | 1.76 |
| 3 | C1-C2-C3-C4 -38°; C4-C5-S6-C7 -7° | 4.73 |

### C=C[C@@H]1C[C@H]1[S@@](C)=O

| conformer | shape | ΔE (kcal/mol) |
| --- | --- | --- |
| 1 | C1-C2-C3-C4 -18°; C4-C5-S6-C7 -79° | 0.00 |
| 2 | C1-C2-C3-C4 90°; C4-C5-S6-C7 -78° | 0.25 |
| 3 | C1-C2-C3-C4 89°; C4-C5-S6-C7 159° | 1.42 |
| 4 | C1-C2-C3-C4 -19°; C4-C5-S6-C7 158° | 1.44 |

### C#CC(O)(O)CCc1ccccc1

| conformer | shape | ΔE (kcal/mol) |
| --- | --- | --- |
| 1 | C2-C3-O4-H15 -174°; C2-C3-O5-H16 -56°; C2-C3-C6-C7 -168°; C3-C6-C7-C8 -63°; C6-C7-C8-C9 107° | 0.00 |
| 2 | C2-C3-O4-H15 177°; C2-C3-O5-H16 55°; C2-C3-C6-C7 61°; C3-C6-C7-C8 180°; C6-C7-C8-C9 88° | 0.43 |
| 3 | C2-C3-O4-H15 -60°; C2-C3-O5-H16 -67°; C2-C3-C6-C7 50°; C3-C6-C7-C8 61°; C6-C7-C8-C9 72° | 0.94 |
| 4 | C2-C3-O4-H15 54°; C2-C3-O5-H16 -178°; C2-C3-C6-C7 180°; C3-C6-C7-C8 -178°; C6-C7-C8-C9 -88° | 1.19 |
| 5 | C2-C3-O4-H15 39°; C2-C3-O5-H16 -46°; C2-C3-C6-C7 -63°; C3-C6-C7-C8 177°; C6-C7-C8-C9 87° | 1.33 |

### CC(C)c1ccc2ccc(S)nc2c1

| conformer | shape | ΔE (kcal/mol) |
| --- | --- | --- |
| 1 | C1-C2-C4-C5 62°; C9-C10-S11-H26 180° | 0.00 |
| 2 | C1-C2-C4-C5 118°; C9-C10-S11-H26 180° | 0.40 |
| 3 | C1-C2-C4-C5 62°; C9-C10-S11-H26 0° | 1.06 |
| 4 | C1-C2-C4-C5 114°; C9-C10-S11-H26 0° | 1.47 |

### CC(=O)c1nnsc1SCc1ccccc1

| conformer | shape | ΔE (kcal/mol) |
| --- | --- | --- |
| 1 | C1-C2-C4-N5 -12°; S7-C8-S9-C10 -116°; C8-S9-C10-C11 47°; S9-C10-C11-C12 70° | 0.00 |
| 2 | C1-C2-C4-N5 6°; S7-C8-S9-C10 121°; C8-S9-C10-C11 -44°; S9-C10-C11-C12 -65° | 0.06 |
| 3 | C1-C2-C4-N5 3°; S7-C8-S9-C10 122°; C8-S9-C10-C11 173°; S9-C10-C11-C12 -86° | 1.72 |
| 4 | C1-C2-C4-N5 -26°; S7-C8-S9-C10 75°; C8-S9-C10-C11 55°; S9-C10-C11-C12 67° | 2.06 |